Computed isomers of C12H12BrCl (isolated molecules, 298.15 K, from a machine-learned potential, ±0.6 kcal/mol)

isomer: ΔH relative to the lowest isomer listed (kcal/mol)
- C#CCCC[C@@H](Br)c1ccc(Cl)cc1: 32.9
- Clc1ccc([C@@H]2C=CCC[C@H]2Br)cc1: 0.0
- CC#CCC[C@@H](Br)c1ccc(Cl)cc1: 28.7